Calculated geometry and vibrations of O=CCOS(=O)(=O)c1ccccc1, C8H8O4S (isolated molecules, Å, at the energy minimum)

21
O=CCOS(=O)(=O)c1ccccc1 C8H8O4S
H 1.411 -0.868 0.870
H -2.169 -1.817 -3.056
C 2.047 -0.051 1.212
O -0.369 1.047 2.139
O 1.597 1.212 0.704
C -0.547 0.830 -1.705
H -1.406 -0.934 1.074
S 0.043 1.512 0.856
O -0.097 2.866 0.466
H 2.099 0.905 3.229
C -0.665 0.469 -0.364
H -0.049 1.751 -1.972
C -1.316 -0.696 0.024
C 2.144 -0.072 2.724
C -1.089 -0.003 -2.672
H -1.010 0.264 -3.716
O 2.305 -1.106 3.318
C -1.743 -1.176 -2.298
C -1.858 -1.521 -0.957
H -2.373 -2.426 -0.671
H 3.044 -0.185 0.796

Harmonic vibrations (cm^-1): 29, 34, 68, 105, 174, 194, 226, 276, 318, 346, 370, 407, 441, 470, 554, 597, 616, 624, 702, 716, 740, 770, 813, 866, 954, 1000, 1015, 1018, 1044, 1046, 1080, 1100, 1106, 1124, 1178, 1199, 1222, 1281, 1327, 1349, 1352, 1411, 1432, 1475, 1482, 1518, 1632, 1638, 1788, 2989, 3068, 3131, 3190, 3201, 3207, 3215, 3218
Zero-point energy: 96.4 kcal/mol
Entropy at 298.15 K (vibrations below 60 cm^-1 counted as 60): 452.8 J/(mol K)
Rotational constants (GHz): 1.222, 0.513, 0.432